**Computed reaction energies (isolated molecules, 298.15 K, ±4 kJ/mol)**

| reaction | ΔH (kJ/mol) |
| --- | --- |
| COc1c[nH]c2cc(S(C)(=O)=O)c([N+](=O)[O-])cc12 + water (O) -> COc1c[nH]c2cc(S(C)(=O)=O)ccc12 + nitric acid (O[N+](=O)[O-]) | 101.0 |
| COc1c[nH]c2cc(S(C)(=O)=O)cc(Cl)c12 + hydrogen chloride (Cl) -> COc1c[nH]c2cc(S(C)(=O)=O)ccc12 + chlorine (ClCl) | 113.7 |
| COc1c[nH]c2cc(S(=O)(=O)CCl)ccc12 + hydrogen chloride (Cl) -> COc1c[nH]c2cc(S(C)(=O)=O)ccc12 + chlorine (ClCl) | 98.8 |
| COc1c[nH]c2c(Cl)c(S(C)(=O)=O)ccc12 + hydrogen chloride (Cl) -> COc1c[nH]c2cc(S(C)(=O)=O)ccc12 + chlorine (ClCl) | 109.6 |
| COc1ccc2c(C(N)=O)c[nH]c2c1 -> COc1ccc2c(C#N)c[nH]c2c1 + water (O) | 70.6 |
| COc1cc([N+](=O)[O-])c2c(C#N)c[nH]c2c1 + water (O) -> COc1ccc2c(C#N)c[nH]c2c1 + nitric acid (O[N+](=O)[O-]) | 105.5 |
| N#Cc1c[nH]c2cc(OCCl)ccc12 + hydrogen chloride (Cl) -> COc1ccc2c(C#N)c[nH]c2c1 + chlorine (ClCl) | 126.1 |
| COc1ccc2c(C#N)c[nH]c2c1Cl + hydrogen chloride (Cl) -> COc1ccc2c(C#N)c[nH]c2c1 + chlorine (ClCl) | 116.2 |
| COC(=O)c1c[nH]c2cc(OC)ccc12 + water (O) -> COc1ccc2c(C(=O)O)c[nH]c2c1 + methanol (CO) | 18.9 |
| CNC(=O)c1c[nH]c2cc(OC)ccc12 + water (O) -> COc1ccc2c(C(=O)O)c[nH]c2c1 + methylamine (CN) | 18.7 |
| COc1ccc2c(C(=O)O)c[nH]c2c1[N+](=O)[O-] + water (O) -> COc1ccc2c(C(=O)O)c[nH]c2c1 + nitric acid (O[N+](=O)[O-]) | 114.6 |
| COc1ccc2c(C)c[nH]c2c1 + formic acid (O=CO) -> COc1ccc2c(C(=O)O)c[nH]c2c1 + methane (C) | -53.4 |
| COc1ccc2c(C(C)C)c([N+](=O)[O-])[nH]c2c1 + water (O) -> COc1ccc2c(C(C)C)c[nH]c2c1 + nitric acid (O[N+](=O)[O-]) | 128.4 |
| ethane (CC) + CCc1c[nH]c2cc(OC)ccc12 -> COc1ccc2c(C(C)C)c[nH]c2c1 + methane (C) | -17.5 |
| COc1ccc2c(C(C)(C)Cl)c[nH]c2c1 + hydrogen chloride (Cl) -> COc1ccc2c(C(C)C)c[nH]c2c1 + chlorine (ClCl) | 136.1 |
| COc1cc([N+](=O)[O-])c2c(C(C)C)c[nH]c2c1 + water (O) -> COc1ccc2c(C(C)C)c[nH]c2c1 + nitric acid (O[N+](=O)[O-]) | 112.8 |
| COc1ccc2c(C)c[nH]c2c1Cl + hydrogen chloride (Cl) -> COc1ccc2c(C)c[nH]c2c1 + chlorine (ClCl) | 119.0 |
| COc1cc(Cl)c2c(C)c[nH]c2c1 + hydrogen chloride (Cl) -> COc1ccc2c(C)c[nH]c2c1 + chlorine (ClCl) | 123.0 |
| COc1ccc2c(C)c[nH]c2c1[N+](=O)[O-] + water (O) -> COc1ccc2c(C)c[nH]c2c1 + nitric acid (O[N+](=O)[O-]) | 116.9 |
| COc1ccc2c(CCl)c[nH]c2c1 + hydrogen chloride (Cl) -> COc1ccc2c(C)c[nH]c2c1 + chlorine (ClCl) | 117.3 |
| COc1cc2[nH]cc(CO)c2cc1[N+](=O)[O-] + water (O) -> COc1ccc2c(CO)c[nH]c2c1 + nitric acid (O[N+](=O)[O-]) | 106.6 |
| COc1cc([N+](=O)[O-])c2c(CO)c[nH]c2c1 + water (O) -> COc1ccc2c(CO)c[nH]c2c1 + nitric acid (O[N+](=O)[O-]) | 123.0 |
| COc1ccc2c(CO)c(Cl)[nH]c2c1 + hydrogen chloride (Cl) -> COc1ccc2c(CO)c[nH]c2c1 + chlorine (ClCl) | 116.6 |
| methanol (CO) + COc1ccc2c(C)c[nH]c2c1 -> COc1ccc2c(CO)c[nH]c2c1 + methane (C) | -22.4 |
| COc1cc2[nH]cc(Cc3ccccc3)c2cc1[N+](=O)[O-] + water (O) -> COc1ccc2c(Cc3ccccc3)c[nH]c2c1 + nitric acid (O[N+](=O)[O-]) | 109.2 |
| COc1ccc2c(Cc3ccccc3)c(Cl)[nH]c2c1 + hydrogen chloride (Cl) -> COc1ccc2c(Cc3ccccc3)c[nH]c2c1 + chlorine (ClCl) | 119.3 |
| COc1ccc2c(C)c[nH]c2c1 + toluene (Cc1ccccc1) -> COc1ccc2c(Cc3ccccc3)c[nH]c2c1 + methane (C) | -13.1 |
| COc1ccc2c(C(Cl)c3ccccc3)c[nH]c2c1 + hydrogen chloride (Cl) -> COc1ccc2c(Cc3ccccc3)c[nH]c2c1 + chlorine (ClCl) | 123.1 |
| COc1cc([N+](=O)[O-])c2c(Cl)c[nH]c2c1 + water (O) -> COc1ccc2c(Cl)c[nH]c2c1 + nitric acid (O[N+](=O)[O-]) | 99.0 |
| COc1cc2[nH]cc(Cl)c2cc1[N+](=O)[O-] + water (O) -> COc1ccc2c(Cl)c[nH]c2c1 + nitric acid (O[N+](=O)[O-]) | 104.1 |
| ClCOc1ccc2c(Cl)c[nH]c2c1 + hydrogen chloride (Cl) -> COc1ccc2c(Cl)c[nH]c2c1 + chlorine (ClCl) | 127.3 |
| COc1ccc2c(Cl)c[nH]c2c1Cl + hydrogen chloride (Cl) -> COc1ccc2c(Cl)c[nH]c2c1 + chlorine (ClCl) | 117.3 |